**Geometry, computed (isolated molecules, Å, at the energy minimum)**

36
C10H17N4O3PS
P -4.969 1.079 -2.130
O 1.137 -0.040 -2.525
C 2.372 -0.768 2.056
H -6.278 -0.027 -0.429
H -6.881 0.292 -3.353
C 1.668 0.820 0.072
O 3.574 -0.321 2.623
H -5.062 -1.148 -1.080
H 5.672 -0.449 4.201
H -5.573 0.743 -4.450
H 2.383 1.859 1.628
H -5.507 -0.813 -3.605
N 0.365 0.757 -0.545
H 0.326 -0.129 2.200
H -4.590 0.129 0.063
C -3.251 0.610 -2.510
C -1.194 0.385 -2.285
S 2.405 -0.881 0.237
N 1.524 1.384 1.386
H 4.352 -2.192 2.984
C 4.639 -1.252 2.498
H 4.817 -1.458 1.439
N -2.853 0.179 -3.679
C -5.806 0.230 -3.519
C 1.321 0.294 2.338
H 6.137 0.273 2.656
H 1.415 0.670 3.354
C 5.861 -0.657 3.149
N -2.226 0.756 -1.593
H 2.101 -1.752 2.447
O -1.464 0.030 -3.533
C 0.226 0.338 -1.816
H -0.431 1.114 -0.040
H 2.334 1.413 -0.548
C -5.247 -0.121 -0.768
H 6.699 -1.348 3.076

Structure: CCO[C@H]1CN[C@H](NC(=O)c2nc(P(C)C)no2)S1